## Conformers, computed (isolated molecules, atoms numbered as in the SMILES, hydrogens last, ±0.004 eV)

### C=Cc1c[nH]c(CO)n1

| conformer | shape | energy above the lowest (eV) |
| --- | --- | --- |
| 1 | C1-C2-C3-C4 -179°; N5-C6-C7-O8 -35°; C6-C7-O8-H17 -71° | 0.000 |
| 2 | C1-C2-C3-C4 -180°; N5-C6-C7-O8 -1°; C6-C7-O8-H17 -180° | 0.007 |
| 3 | C1-C2-C3-C4 -2°; N5-C6-C7-O8 -36°; C6-C7-O8-H17 -70° | 0.053 |

### C=Cc1c[nH]c(F)n1

| conformer | shape | energy above the lowest (eV) |
| --- | --- | --- |
| 1 | C1-C2-C3-C4 -180° | 0.000 |
| 2 | C1-C2-C3-C4 1° | 0.070 |

### C=Cc1c[nH]c(NC(C)=O)n1

| conformer | shape | energy above the lowest (eV) |
| --- | --- | --- |
| 1 | C1-C2-C3-C4 180°; N5-C6-N7-C8 0°; C6-N7-C8-C9 -180°; hydrogen bond N5-H···O10 2.04 Å | 0.000 |
| 2 | C1-C2-C3-C4 -1°; N5-C6-N7-C8 0°; C6-N7-C8-C9 180°; hydrogen bond N5-H···O10 2.05 Å | 0.062 |
| 3 | C1-C2-C3-C4 -180°; N5-C6-N7-C8 -179°; C6-N7-C8-C9 -1° | 0.337 |

### C=Cc1c[nH]c(OC(C)=O)n1

| conformer | shape | energy above the lowest (eV) |
| --- | --- | --- |
| 1 | C1-C2-C3-C4 180°; N5-C6-O7-C8 1°; C6-O7-C8-C9 180°; hydrogen bond N5-H···O10 2.04 Å | 0.000 |
| 2 | C1-C2-C3-C4 0°; N5-C6-O7-C8 1°; C6-O7-C8-C9 179°; hydrogen bond N5-H···O10 2.03 Å | 0.062 |
| 3 | C1-C2-C3-C4 180°; N5-C6-O7-C8 180°; C6-O7-C8-C9 0° | 0.220 |

### C=Cc1c[nH]c(S(C)(=O)=O)n1

| conformer | shape | energy above the lowest (eV) |
| --- | --- | --- |
| 1 | C1-C2-C3-C4 179°; N5-C6-S7-C8 125° | 0.000 |
| 2 | C1-C2-C3-C4 0°; N5-C6-S7-C8 -180° | 0.116 |

### C=Cc1nc(-c2ccccc2)c[nH]1

| conformer | shape | energy above the lowest (eV) |
| --- | --- | --- |
| 1 | C1-C2-C3-N4 -180°; N4-C5-C6-C7 0° | 0.000 |
| 2 | C1-C2-C3-N4 0°; N4-C5-C6-C7 0° | 0.007 |